Calculated vibrations of C=CO[C@@H](/C=C/N(C)C)c1ccc(C#N)cc1, C14H16N2O (isolated molecules, harmonic)

Frequencies (harmonic, cm-1): 28, 29, 42, 65, 80, 115, 125, 146, 164, 197, 212, 229, 251, 257, 286, 309, 349, 379, 405, 445, 452, 492, 523, 548, 562, 592, 652, 660, 708, 743, 752, 807, 836, 841, 851, 862, 898, 965, 972, 978, 991, 994, 1015, 1040, 1086, 1118, 1128, 1129, 1154, 1175, 1194, 1213, 1221, 1227, 1247, 1295, 1315, 1324, 1330, 1354, 1365, 1389, 1412, 1440, 1448, 1450, 1475, 1492, 1499, 1516, 1531, 1544, 1614, 1659, 1676, 1709, 2279, 2982, 2988, 3022, 3087, 3089, 3132, 3135, 3152, 3176, 3179, 3192, 3198, 3204, 3208, 3212, 3272
Zero-point energy: 170.2 kcal/mol
Entropy at 298.15 K (vibrations below 60 cm^-1 counted as 60): 555.5 J/(mol K)
Rotational constants (GHz): 0.662, 0.243, 0.197